## Calculated isomers (isolated molecules, 298.15 K)

### C10H12Cl2O2S (±3 kJ/mol)

{"isomer": "CS(=O)(=O)CC[C@@H](Cl)c1ccc(Cl)cc1", "enthalpy_above_the_lowest_of_these_kj_per_mol": 0.0}
{"isomer": "CS(=O)(=O)[C@@H](Cl)CCc1ccc(Cl)cc1", "enthalpy_above_the_lowest_of_these_kj_per_mol": 11.3}

### C20H33NO2 (±1.4 kJ/mol)

{"isomer": "CN(C#CC1CCCCCC1)[C@@]12CCOCCC[C@@H]1CCCO2", "enthalpy_above_the_lowest_of_these_kj_per_mol": 0.0}
{"isomer": "CN(C#CC1CCCCCC1)[C@@]12CCOCCC[C@H]1CCCO2", "enthalpy_above_the_lowest_of_these_kj_per_mol": 46.1}

### C14H14F3N3OS (±4 kJ/mol)

{"isomer": "CSc1cc(/N=C(\\c2ccno2)N(C)C)cc(C(F)(F)F)c1", "enthalpy_above_the_lowest_of_these_kj_per_mol": 0.0}
{"isomer": "C#Cc1nnnc(C(=O)C2CCCCC2)c1SCC(F)(F)F", "enthalpy_above_the_lowest_of_these_kj_per_mol": 167.6}